Conformers (computed, gas phase, atoms numbered as in the SMILES, hydrogens last, machine-learned potential, ±0.1 kcal/mol)

N=C(CS)OCC1CC1

conformer: shape, ΔE (kcal/mol)
1: N1-C2-C3-S4 -6°; C2-C3-S4-H13 -73°; N1-C2-O5-C6 -1°; C2-O5-C6-C7 -78°; O5-C6-C7-C8 -77°, 0.00
2: N1-C2-C3-S4 8°; C2-C3-S4-H13 73°; N1-C2-O5-C6 1°; C2-O5-C6-C7 -77°; O5-C6-C7-C8 -74°, 0.02
3: N1-C2-C3-S4 7°; C2-C3-S4-H13 73°; N1-C2-O5-C6 0°; C2-O5-C6-C7 -94°; O5-C6-C7-C8 157°, 0.35
4: N1-C2-C3-S4 -6°; C2-C3-S4-H13 -73°; N1-C2-O5-C6 -1°; C2-O5-C6-C7 -180°; O5-C6-C7-C8 -37°, 0.84
5: N1-C2-C3-S4 0°; C2-C3-S4-H13 179°; N1-C2-O5-C6 1°; C2-O5-C6-C7 179°; O5-C6-C7-C8 152°, 2.13

N=C(CS)OCc1ccco1

1: N1-C2-C3-S4 -5°; C2-C3-S4-H15 -74°; N1-C2-O5-C6 1°; C2-O5-C6-C7 83°; O5-C6-C7-C8 -94°, 0.00
2: N1-C2-C3-S4 7°; C2-C3-S4-H15 72°; N1-C2-O5-C6 3°; C2-O5-C6-C7 82°; O5-C6-C7-C8 -94°, 0.01
3: N1-C2-C3-S4 7°; C2-C3-S4-H15 73°; N1-C2-O5-C6 -2°; C2-O5-C6-C7 -82°; O5-C6-C7-C8 96°, 0.01
4: N1-C2-C3-S4 7°; C2-C3-S4-H15 72°; N1-C2-O5-C6 0°; C2-O5-C6-C7 -178°; O5-C6-C7-C8 -107°, 0.32
5: N1-C2-C3-S4 4°; C2-C3-S4-H15 74°; N1-C2-O5-C6 1°; C2-O5-C6-C7 177°; O5-C6-C7-C8 -5°, 1.40